## Reaction enthalpies from bond strengths (calculated, isolated molecules, 298.15 K, bond dissociation enthalpies in kcal/mol, from a machine-learned potential, ±0.5 kcal/mol)

CC(=O)c1nc(F)cs1 + [H][H] → Fc1cscn1 + CC=O; broken C-C in CC(=O)c1nc(F)cs1 99.6, H-H in [H][H] 104.1; formed C-H in Fc1cscn1 112.8, C-H in CC=O 89.1; ΔH 203.7 - 201.9 = 1.8 kcal/mol